# (GeO2)2 clusters (from a machine-learned potential, ±0.5 kcal/mol), calculated

isomer  shape    neighbours per atom  relative energy (kcal/mol)
A       flat     2.0                  0
B       long     2.0                  25
C       flat     2.0                  30
D       compact  2.7                  37
E       compact  2.3                  54
F       compact  2.3                  60
G       compact  2.3                  62

Isomer A (Å):
O -1.144 -0.245 -0.173
Ge 0.532 -0.757 -0.518
O 1.256 -1.708 -1.602
O 1.052 0.248 0.865
O -1.348 1.714 2.292
Ge -0.624 0.760 1.209

Neighbours:
Ge: 2 with 3 O
O: 2 with 2 Ge, 2 with 1 Ge

Isomer B (Å):
6
Ge2O4
O       0.751      0.594     -1.029
Ge     -0.973      0.925     -0.853
O      -1.977      2.037     -1.754
Ge      0.988      0.411      0.776
O      -2.296      0.423     -1.879
O      -0.804      0.758      0.896

Neighbours:
Ge: 1 with 4 O, 1 with 2 O
O: 2 with 2 Ge, 2 with 1 Ge

Isomer C (Å):
O (0.44, 1.98, -0.55); Ge (-0.43, -0.54, 0.37); Ge (1.61, 0.87, -1.29); O (2.86, 1.26, -2.25); O (-0.54, 1.27, 0.25); O (1.02, -0.65, -0.69)

Neighbours:
Ge: 1 with 2 O, 1 with 3 O
O: 2 with 1 Ge and 1 O, 1 with 1 Ge, 1 with 2 Ge